Calculated vibrations of CC(=O)CCSSC[SiH3], C5H12OS2Si (gas phase, harmonic)

Harmonic vibrations (cm^-1): 31, 53, 79, 102, 114, 135, 147, 166, 190, 246, 269, 332, 435, 468, 523, 529, 558, 592, 661, 740, 763, 786, 838, 854, 926, 938, 960, 968, 981, 1034, 1069, 1098, 1157, 1176, 1214, 1217, 1308, 1376, 1402, 1433, 1453, 1466, 1472, 1486, 1766, 2257, 2261, 2264, 3025, 3043, 3050, 3065, 3094, 3116, 3118, 3125, 3163
Zero-point energy: 100.2 kcal/mol
Entropy at 298.15 K (vibrations below 60 cm^-1 counted as 60): 472.6 J/(mol K)
Rotational constants (GHz): 1.157, 0.797, 0.559